Geometry and vibrations (computed, gas phase, Å, at the energy minimum)

C=C[C@@H](N/C=C/c1cccs1)C(N)=O, C10H12N2OS

26
C=C[C@@H](N/C=C/c1cccs1)C(N)=O
H -2.149 0.648 -3.998
H -1.201 -0.838 -2.069
N 0.713 -2.927 3.346
N 0.207 -1.283 0.173
H 1.303 -2.256 3.800
O -0.406 -3.512 1.470
C -0.963 1.288 -2.318
H -0.350 -2.080 -0.107
H 0.606 -3.847 3.732
C 0.209 -2.686 2.116
C -0.761 0.040 -1.611
C -1.668 1.466 -3.483
C 1.911 0.343 2.789
H 2.893 0.730 3.022
H -0.369 -0.657 2.114
C 1.746 -0.683 1.956
C -1.696 2.817 -3.925
H 2.595 -1.152 1.473
H -0.867 4.715 -3.182
H 0.386 0.781 0.000
C 0.403 -1.253 1.604
C -0.065 -0.088 -0.468
C -1.012 3.653 -3.093
H -2.198 3.150 -4.820
S -0.329 2.800 -1.767
H 1.061 0.830 3.250

Frequencies (harmonic, cm-1): 20, 36, 49, 67, 95, 104, 136, 208, 237, 274, 287, 306, 331, 342, 434, 465, 499, 512, 558, 583, 614, 648, 683, 687, 692, 708, 746, 776, 806, 844, 869, 906, 908, 956, 962, 975, 1025, 1061, 1097, 1101, 1132, 1185, 1213, 1249, 1261, 1282, 1307, 1314, 1330, 1345, 1378, 1397, 1457, 1471, 1498, 1569, 1623, 1687, 1710, 1770, 2956, 3142, 3154, 3160, 3166, 3207, 3223, 3238, 3256, 3544, 3603, 3741
Zero-point energy: 539 kJ/mol
Entropy at 298.15 K (vibrations below 60 cm^-1 counted as 60): 506.8 J/(mol K)
Rotational constants (GHz): 1.542, 0.238, 0.209

C=C[C@@H](N/C=C\c1cccs1)C(N)=O, C10H12N2OS

26
C=C[C@@H](N/C=C\c1cccs1)C(N)=O
C 0.166 -0.736 1.460
N 1.432 2.885 0.705
H 1.892 1.995 0.660
C 0.330 -1.951 0.907
S 0.049 -3.701 -1.192
H 1.675 -1.607 -3.615
C 0.577 -2.208 -0.502
O -0.447 3.983 1.340
N 0.251 0.486 0.803
C -1.953 1.645 0.843
H 0.241 -2.805 1.562
H -2.485 2.553 1.095
H -0.549 1.471 2.427
H -2.029 -0.241 -0.118
H 0.541 -3.975 -3.565
H 0.140 0.393 -0.200
H -3.561 0.784 -0.191
C -2.539 0.678 0.140
H 1.659 -0.485 -1.252
C 1.228 -2.055 -2.741
C 0.647 -3.289 -2.742
H 1.954 3.740 0.657
C 1.191 -1.435 -1.463
C -0.532 1.586 1.338
H -0.024 -0.658 2.522
C 0.148 2.946 1.122

Frequencies (harmonic, cm-1): 23, 32, 53, 74, 87, 124, 184, 207, 224, 258, 327, 351, 368, 444, 464, 484, 530, 542, 578, 592, 611, 642, 680, 702, 715, 746, 758, 779, 831, 849, 868, 914, 931, 948, 949, 992, 1032, 1045, 1071, 1094, 1099, 1133, 1147, 1203, 1261, 1264, 1289, 1312, 1344, 1383, 1390, 1430, 1455, 1470, 1506, 1563, 1593, 1685, 1696, 1769, 3030, 3148, 3181, 3194, 3201, 3208, 3224, 3241, 3256, 3511, 3594, 3737
Zero-point energy: 542 kJ/mol
Entropy at 298.15 K (vibrations below 60 cm^-1 counted as 60): 496.8 J/(mol K)
Rotational constants (GHz): 1.299, 0.288, 0.272

O=C1[C@@H](c2cccs2)CC[C@@H]1C1CC1, C12H14OS

28
O=C1[C@@H](c2cccs2)CC[C@@H]1C1CC1
H -3.184 -1.064 1.803
H -1.871 0.963 -1.913
H -0.127 -0.698 -2.485
H -1.806 -0.911 -0.375
H 1.710 -2.196 -1.423
H -4.045 0.510 3.735
H 3.894 -1.526 -2.428
S -1.712 2.205 1.593
C 3.379 -1.337 -0.270
H 3.502 -0.605 0.514
C -1.255 -0.020 -0.054
H 3.766 -2.317 -0.038
C -0.996 0.869 -1.273
O 0.411 -1.155 1.319
H -2.957 2.895 3.571
C 1.119 -0.186 -0.805
C -1.994 0.579 1.092
H 3.628 0.186 -1.872
C 3.453 -0.866 -1.697
H 0.687 0.851 -2.688
H 1.642 0.714 -0.456
C -2.880 -0.036 1.931
C 0.146 -0.543 0.318
H -0.717 1.873 -0.944
C -3.338 0.810 2.978
C 2.131 -1.254 -1.094
C -2.784 2.055 2.919
C 0.198 0.205 -1.962

Frequencies (harmonic, cm-1): 18, 23, 59, 82, 121, 151, 193, 256, 283, 291, 351, 399, 445, 498, 539, 561, 580, 629, 683, 705, 732, 752, 775, 799, 832, 840, 872, 876, 894, 914, 929, 950, 977, 994, 1016, 1053, 1062, 1073, 1098, 1109, 1129, 1130, 1158, 1172, 1200, 1218, 1227, 1234, 1249, 1274, 1281, 1303, 1306, 1347, 1355, 1402, 1436, 1476, 1486, 1496, 1507, 1520, 1582, 1804, 2993, 3017, 3035, 3044, 3112, 3116, 3142, 3150, 3154, 3211, 3225, 3230, 3245, 3255
Zero-point energy: 608 kJ/mol
Entropy at 298.15 K (vibrations below 60 cm^-1 counted as 60): 474.3 J/(mol K)
Rotational constants (GHz): 1.543, 0.325, 0.307

O=C1[C@H](C2CC2)CC[C@@H]1c1cccs1, C12H14OS

28
O=C1[C@H](C2CC2)CC[C@@H]1c1cccs1
H 1.064 2.706 -0.067
H -0.343 -2.203 -2.068
C -1.783 0.245 1.563
C -0.832 1.634 -0.398
H 0.824 -1.497 0.700
C 0.635 -2.192 -0.106
O -2.132 -0.050 -1.585
H -1.591 2.388 -0.604
C -1.058 0.406 -1.281
H -2.487 -0.306 0.957
H 2.553 -1.696 -1.104
C -1.635 0.086 2.969
H -0.349 0.986 4.511
H 2.231 0.866 -1.608
H 1.849 -3.294 -1.618
C -0.671 0.901 3.487
C -0.933 1.180 1.038
C 0.580 2.065 -0.803
H 0.348 0.024 -2.800
C 0.367 -1.642 -1.477
C 1.323 0.740 -1.022
H 1.606 0.322 -0.055
H 0.095 -3.079 0.186
C 1.675 -2.319 -1.189
H -2.214 -0.603 3.563
S 0.057 1.864 2.273
C 0.294 -0.153 -1.720
H 0.525 2.622 -1.740

Frequencies (harmonic, cm-1): 19, 36, 79, 111, 128, 164, 224, 234, 273, 342, 366, 450, 476, 521, 534, 575, 578, 635, 672, 704, 710, 763, 785, 808, 837, 850, 864, 872, 892, 923, 926, 944, 972, 1015, 1034, 1052, 1060, 1069, 1077, 1096, 1117, 1143, 1164, 1185, 1194, 1200, 1202, 1244, 1251, 1277, 1298, 1303, 1327, 1348, 1370, 1386, 1409, 1473, 1476, 1500, 1510, 1522, 1568, 1795, 3015, 3049, 3062, 3078, 3105, 3118, 3144, 3147, 3174, 3214, 3226, 3228, 3240, 3254
Zero-point energy: 610 kJ/mol
Entropy at 298.15 K (vibrations below 60 cm^-1 counted as 60): 464.2 J/(mol K)
Rotational constants (GHz): 0.957, 0.484, 0.454

FC(F)(F)O[C@@]12CCNC[C@@H]1NC2, C7H11F3N2O

24
FC(F)(F)O[C@@]12CCNC[C@@H]1NC2
N 1.816 -0.695 0.896
C -1.356 -1.216 -0.634
C 0.066 0.423 0.704
H 0.187 -2.528 -0.532
H 2.823 -0.625 0.951
C -1.030 2.278 -0.352
F -1.079 3.596 -0.247
H 0.542 -0.232 -2.279
C 1.084 0.199 1.824
H -2.140 -1.966 -0.534
H 1.775 -1.384 -1.780
N -0.169 -1.850 -1.196
H -1.981 -0.085 1.128
H -0.818 -1.370 1.419
H 0.729 -0.271 2.740
F -2.292 1.830 -0.404
H 1.772 0.897 -0.564
C -1.092 -0.572 0.727
H 1.607 1.130 2.047
O -0.341 1.803 0.687
C 0.872 -0.866 -1.454
H -1.710 -0.477 -1.355
F -0.474 1.974 -1.532
C 1.208 0.009 -0.262

Frequencies (harmonic, cm-1): 44, 106, 117, 177, 193, 244, 281, 339, 359, 390, 409, 463, 484, 509, 558, 633, 667, 688, 699, 738, 791, 841, 871, 886, 921, 950, 988, 1004, 1013, 1024, 1067, 1097, 1121, 1138, 1163, 1184, 1189, 1221, 1250, 1256, 1273, 1285, 1316, 1339, 1357, 1371, 1377, 1380, 1399, 1410, 1477, 1481, 1502, 1510, 1523, 3024, 3040, 3048, 3050, 3056, 3094, 3102, 3107, 3112, 3504, 3539
Zero-point energy: 507 kJ/mol
Entropy at 298.15 K (vibrations below 60 cm^-1 counted as 60): 426.6 J/(mol K)
Rotational constants (GHz): 1.291, 0.682, 0.595

COCCC(=O)O[C@@H](C)C[C@H]1CO1, C9H16O4

29
COCCC(=O)O[C@@H](C)C[C@H]1CO1
H 1.870 -0.645 0.851
C 2.117 1.311 -1.094
H -3.737 0.820 0.429
H 1.455 -3.051 0.437
C -3.635 -0.290 2.830
C 2.211 2.163 -2.277
H 2.528 1.726 -3.217
H -1.766 1.006 -1.007
H 1.787 -2.830 -1.285
H -4.647 0.030 2.566
O 0.085 0.724 1.137
O 0.939 1.712 -1.806
H 2.267 -0.513 -2.170
O -2.875 -0.576 1.679
C 2.462 -0.148 -1.159
H 3.529 -0.270 -0.957
H -2.100 -0.710 -0.769
C -1.796 0.205 -0.266
H -2.376 1.407 1.412
H 2.390 3.224 -2.162
O 0.283 -0.878 -0.437
H 2.204 1.781 -0.121
H -3.162 0.495 3.426
C 2.026 -2.471 -0.285
H -3.691 -1.202 3.417
H 3.087 -2.632 -0.101
C -2.757 0.554 0.843
C -0.390 0.062 0.250
C 1.692 -1.002 -0.162

Frequencies (harmonic, cm-1): 20, 41, 68, 79, 89, 118, 130, 162, 179, 226, 235, 266, 276, 320, 351, 391, 418, 473, 511, 539, 596, 699, 791, 857, 864, 867, 899, 929, 946, 978, 1028, 1045, 1053, 1086, 1104, 1123, 1161, 1168, 1174, 1175, 1187, 1195, 1207, 1236, 1270, 1272, 1289, 1293, 1312, 1374, 1403, 1411, 1422, 1433, 1457, 1463, 1469, 1481, 1496, 1500, 1508, 1510, 1525, 1535, 1792, 2992, 2999, 3033, 3043, 3046, 3052, 3065, 3079, 3095, 3110, 3127, 3133, 3137, 3140, 3148, 3205
Zero-point energy: 651 kJ/mol
Entropy at 298.15 K (vibrations below 60 cm^-1 counted as 60): 507.7 J/(mol K)
Rotational constants (GHz): 1.322, 0.426, 0.354